Computed reaction enthalpies from bond strengths (isolated molecules, 298.15 K, bond dissociation enthalpies in kJ/mol, machine-learned potential, ±2 kJ/mol)

COC(CCO)=NCOC(F)(F)F + hydrogen fluoride, F → FCOC(F)(F)F + COC(=N)CCO
Broken: C-N in COC(CCO)=NCOC(F)(F)F 339.8, F-H in hydrogen fluoride, F 570.3
Formed: C-F in FCOC(F)(F)F 483.5, N-H in COC(=N)CCO 411.2
ΔH = 910.1 - 894.7 = 15.4 kJ/mol

COC(CF)=NCS(C)(=O)=O + hydrogen fluoride, F → CS(=O)(=O)CF + COC(=N)CF
Broken: C-N in COC(CF)=NCS(C)(=O)=O 355.3, F-H in hydrogen fluoride, F 570.3
Formed: C-F in CS(=O)(=O)CF 456.6, N-H in COC(=N)CF 426.8
ΔH = 925.6 - 883.4 = 42.2 kJ/mol